Computed conformers of C[Si@](CC#CC(F)(F)F)(CC#CS(C)(=O)=O)c1cnsc1S (isolated molecules, atoms numbered as in the SMILES, hydrogens last, from a machine-learned potential, ±0.1 kcal/mol):

conformer: shape | relative energy (kcal/mol)
1: C1-Si2-C3-C4 -141°; C1-Si2-C10-C11 -160°; C1-Si2-C17-C18 31°; S20-C21-S22-H34 78° | 0.00
2: C1-Si2-C3-C4 63°; C1-Si2-C10-C11 -87°; C1-Si2-C17-C18 -148°; S20-C21-S22-H34 -67° | 1.20
3: C1-Si2-C3-C4 -64°; C1-Si2-C10-C11 -65°; C1-Si2-C17-C18 13°; S20-C21-S22-H34 30° | 1.33
4: C1-Si2-C3-C4 84°; C1-Si2-C10-C11 64°; C1-Si2-C17-C18 11°; S20-C21-S22-H34 -98° | 1.61
5: C1-Si2-C3-C4 -64°; C1-Si2-C10-C11 165°; C1-Si2-C17-C18 127°; S20-C21-S22-H34 41° | 1.73